Bonds broken and formed (calculated, gas phase, 298.15 K, bond dissociation enthalpies in kcal/mol, ±0.6 kcal/mol):

O=C1C=C(c2ccc(Cl)cc2)C(=O)O1 + CCl -> C + O=C1C=C(c2ccc(Cl)c(Cl)c2)C(=O)O1; broken H-C in O=C1C=C(c2ccc(Cl)cc2)C(=O)O1 114.9, C-Cl in CCl 83.6; formed H-C in C 104.7, C-Cl in O=C1C=C(c2ccc(Cl)c(Cl)c2)C(=O)O1 96.2; ΔH 198.5 - 200.9 = -2.4 kcal/mol

O=C1C=C(c2ccc(F)cc2)C(=O)O1 + C -> Cc1ccc(C2=CC(=O)OC2=O)cc1 + F; broken C-F in O=C1C=C(c2ccc(F)cc2)C(=O)O1 126.6, C-H in C 104.7; formed C-C in Cc1ccc(C2=CC(=O)OC2=O)cc1 104.2, F-H in F 136.3; ΔH 231.3 - 240.5 = -9.2 kcal/mol